Relaxed molecules, computed positions (Å). Atoms in the order of the SMILES, hydrogens last

O1: at (-1.552, -2.308, 0.943)
C2: at (-0.455, -1.899, 0.635)
O3: at (0.635, -2.691, 0.688)
O4: at (0.273, -4.004, 1.139)
C5: at (-0.131, -0.539, 0.174)
C6: at (1.159, -0.166, -0.211)
C7: at (1.412, 1.126, -0.635)
C8: at (0.374, 2.054, -0.672)
O9: at (0.679, 3.306, -1.095)
C10: at (-0.916, 1.691, -0.288)
C11: at (-1.164, 0.395, 0.132)
H12: at (-0.692, -3.878, 1.267)
H13: at (1.960, -0.889, -0.179)
H14: at (2.401, 1.435, -0.939)
H15: at (-0.109, 3.853, -1.071)
H16: at (-1.717, 2.419, -0.320)
H17: at (-2.157, 0.092, 0.432)

SMILES: O=C(OO)c1ccc(O)cc1

---

C1: at (0.422, 1.702, 1.244)
C2: at (0.186, 0.823, 0.031)
C3: at (1.086, -0.409, -0.114)
C4: at (0.284, -1.350, -1.022)
C5: at (-1.117, -1.226, -0.459)
F6: at (-2.110, -1.561, -1.347)
C7: at (-1.218, 0.241, -0.027)
O8: at (-2.246, 0.819, 0.215)
H9: at (1.416, 2.145, 1.213)
H10: at (0.338, 1.120, 2.162)
H11: at (-0.315, 2.501, 1.282)
H12: at (0.278, 1.426, -0.880)
H13: at (2.068, -0.170, -0.517)
H14: at (1.233, -0.870, 0.865)
H15: at (0.654, -2.372, -1.031)
H16: at (0.280, -0.972, -2.046)
H17: at (-1.239, -1.850, 0.432)

SMILES: C[C@H]1CC[C@H](F)C1=O

---

O1: at (1.223, -2.910, 2.687)
C2: at (1.179, -1.932, 3.388)
C3: at (0.589, -0.614, 2.933)
Br4: at (-0.899, -0.323, 4.203)
C5: at (0.100, -0.603, 1.540)
C6: at (0.369, 0.408, 0.706)
C7: at (-0.063, 0.527, -0.688)
C8: at (0.343, 1.641, -1.425)
C9: at (-0.036, 1.811, -2.750)
C10: at (-0.836, 0.850, -3.349)
Cl11: at (-1.321, 1.047, -4.996)
C12: at (-1.258, -0.271, -2.641)
C13: at (-0.871, -0.427, -1.320)
H14: at (1.560, -1.938, 4.421)
H15: at (1.278, 0.201, 3.144)
H16: at (-0.479, -1.464, 1.234)
H17: at (0.962, 1.237, 1.078)
H18: at (0.967, 2.390, -0.953)
H19: at (0.280, 2.677, -3.313)
H20: at (-1.883, -1.007, -3.124)
H21: at (-1.206, -1.300, -0.778)

SMILES: O=C[C@H](Br)/C=C/c1ccc(Cl)cc1